Electron affinities of radicals, computed (isolated molecules, 298.15 K, ±0.4 kcal/mol)

{"radical": "C=CCC(F)=N[O]", "anion": "C=CCC(F)=N[O-]", "electron_affinity_kcal_per_mol": 44.5}
{"radical": "O=C1[CH]C(O)CN1", "anion": "O=C1[CH-]C(O)CN1", "electron_affinity_kcal_per_mol": 46.3}
{"radical": "[O]C1CNC(=O)C1", "anion": "O=C1CC([O-])CN1", "electron_affinity_kcal_per_mol": 57.4}
{"radical": "O=C1CC(O)C[N]1", "anion": "O=C1CC(O)C[N-]1", "electron_affinity_kcal_per_mol": 65.5}
{"radical": "[O]Cc1cnoc1", "anion": "[O-]Cc1cnoc1", "electron_affinity_kcal_per_mol": 54.3}